# Isomers of C14H29BN2O5, calculated (isolated molecules, 298.15 K, ±1.3 kJ/mol)

{"isomer": "OC[C@@H]1NCCC[C@@H]1C[C@](O)(NCC1CCOCC1)B(O)O", "relative_enthalpy_kj_per_mol": 0}
{"isomer": "OC[C@@H]1NCCC[C@H]1C[C@@](O)(NCC1CCOCC1)B(O)O", "relative_enthalpy_kj_per_mol": 5}
{"isomer": "OC[C@@H]1NCCC[C@@H]1C[C@@](O)(NCC1CCOCC1)B(O)O", "relative_enthalpy_kj_per_mol": 10}